Binding of pairs of molecules, computed (isolated molecules, best geometry found, against the relaxed molecules far apart, ±0.4 kJ/mol)

pair	binding energy (kJ/mol)	closest contact
[SiH3]CCCl with methane, C	7.0	H···H 2.54 Å
fluoroform, FC(F)F with carbon dioxide, O=C=O	8.0	H···O 2.68 Å
C#CCP(C)C with methanethiol, CS	14.0	C···H 2.85 Å
OC=O with tetrahydrofuran, C1CCOC1	20.2	H···O 2.24 Å
C=NC(=O)CF with thiophene, c1ccsc1	22.1	H···H 2.62 Å
dimethylamine, CNC with acetone, CC(C)=O	22.7	H···O 2.60 Å
C=CCSC with pyrrole, c1cc[nH]c1	23.9	S···H 2.50 Å
O=C[N+](=O)[O-] with hydrogen fluoride, F	25.6	O···H 1.81 Å
CB(C)CS with acetamide, CC(N)=O	28.5	H···O 2.11 Å
O=C1CCCN1 with formaldehyde, C=O	30.7	H···O 2.10 Å
NC(N)C(=O)O with methylamine, CN	47.3	H···N 1.70 Å
ammonium, [NH4+] with dimethyl disulfide, CSSC	86.4	H···S 2.20 Å